Reaction enthalpies from bond strengths (calculated, gas phase, 298.15 K, bond dissociation enthalpies in kcal/mol, ±0.6 kcal/mol):

O=Cc1ccnc([N+](=O)[O-])c1 + CCl (chloromethane) → Cc1ccnc([N+](=O)[O-])c1 + O=CCl
Broken: C-C in O=Cc1ccnc([N+](=O)[O-])c1 96.4, C-Cl in CCl (chloromethane) 83.6
Formed: C-C in Cc1ccnc([N+](=O)[O-])c1 105.0, C-Cl in O=CCl 82.9
ΔH = 180.0 - 187.9 = -7.9 kcal/mol